Calculated bonds broken and formed (isolated molecules, 298.15 K, bond dissociation enthalpies in kcal/mol, ±0.5 kcal/mol)

CSCC(=O)N(C)CS + Cl → CCl + CN(CS)C(=O)CS
Broken: C-S in CSCC(=O)N(C)CS 75.5, Cl-H in Cl 103.0
Formed: C-Cl in CCl 83.6, S-H in CN(CS)C(=O)CS 87.8
ΔH = 178.5 - 171.4 = 7.1 kcal/mol